# Acidities of CCC1CCCC(CN)O1 (computed, gas phase, 298.15 K, from a machine-learned potential, ±0.5 kcal/mol)

ion formed,atom,deprotonation enthalpy (kcal/mol)
CCC1CCCC(C[NH-])O1,N,394.7